Deprotonation enthalpies (calculated, isolated molecules, 298.15 K, ±2 kJ/mol)

NNC#Cn1ccnc1

| ion formed | atom | deprotonation enthalpy (kJ/mol) |
| --- | --- | --- |
| N[N-]C#Cn1ccnc1 | N | 1422 |
| [NH-]NC#Cn1ccnc1 | N | 1534 |

CC(=O)OC1COOC1

| ion formed | atom | deprotonation enthalpy (kJ/mol) |
| --- | --- | --- |
| [CH2-]C(=O)OC1COOC1 | C | 1521 |